Computed deprotonation enthalpies (gas phase, 298.15 K, from a machine-learned potential, ±0.5 kcal/mol)

**CC(C)(CO)CC(N)=O**

| ion formed | atom | deprotonation enthalpy (kcal/mol) |
| --- | --- | --- |
| CC(C)(CO)CC([NH-])=O | N | 348.7 |
| CC(C)([CH-]C(N)=O)CO | C | 363.1 |

**CC(C)(CO)CC1CC1**

| ion formed | atom | deprotonation enthalpy (kcal/mol) |
| --- | --- | --- |
| CC(C)(C[O-])CC1CC1 | O | 371.0 |

**CC(C)(CO)CC=O**

| ion formed | atom | deprotonation enthalpy (kcal/mol) |
| --- | --- | --- |
| CC(C)([CH-]C=O)CO | C | 349.1 |
| CC(C)(C[O-])CC=O | O | 365.0 |

**CC(C)(CO)CCN**

| ion formed | atom | deprotonation enthalpy (kcal/mol) |
| --- | --- | --- |
| CC(C)(C[O-])CCN | O | 369.5 |

**CC(C)(CO)CCO**

| ion formed | atom | deprotonation enthalpy (kcal/mol) |
| --- | --- | --- |
| CC(C)(C[O-])CCO | O | 355.6 |
| CC(C)(CO)CC[O-] | O | 355.6 |

**CC(C)(CO)CCl**

| ion formed | atom | deprotonation enthalpy (kcal/mol) |
| --- | --- | --- |
| CC(C)(C[O-])CCl | O | 366.3 |

**CC(C)(CO)CF**

| ion formed | atom | deprotonation enthalpy (kcal/mol) |
| --- | --- | --- |
| CC(C)(C[O-])CF | O | 368.5 |

**CC(C)(CO)CO**

| ion formed | atom | deprotonation enthalpy (kcal/mol) |
| --- | --- | --- |
| CC(C)(C[O-])CO | O | 358.4 |